# Effects of one substituent (calculated, gas phase, 298.15 K, from a machine-learned potential, ±2 kJ/mol)

## Bond dissociation enthalpy

substituent: molecule, product, bond dissociation enthalpy (kJ/mol)
- carboxymethyl: CC(=O)N(C)CCC(=O)O, [CH2]C(=O)N(C)CCC(=O)O + [H], 412
- dimethylamino: CC(=O)N(C)CN(C)C, [CH2]C(=O)N(C)CN(C)C + [H], 413
- methylsulfinyl: CC(=O)N(C)CS(C)=O, [CH2]C(=O)N(C)CS(C)=O + [H], 413
- oxiranyl: CC(=O)N(C)CC1CO1, [CH2]C(=O)N(C)CC1CO1 + [H], 413
- 2-hydroxyethyl: CC(=O)N(C)CCCO, [CH2]C(=O)N(C)CCCO + [H], 413
- dihydroxyboryl: CC(=O)N(C)CB(O)O, [CH2]C(=O)N(C)CB(O)O + [H], 413
- vinyl: C=CCN(C)C(C)=O, [CH2]C(=O)N(C)CC=C + [H], 414
- isopropenyl: C=C(C)CN(C)C(C)=O, [CH2]C(=O)N(C)CC(=C)C + [H], 414
- methyl: CCN(C)C(C)=O, [CH2]C(=O)N(C)CC + [H], 414
- ethyl: CCCN(C)C(C)=O, [CH2]C(=O)N(C)CCC + [H], 414
- phenoxy: CC(=O)N(C)COc1ccccc1, [CH2]C(=O)N(C)COc1ccccc1 + [H], 414
- mercapto: CC(=O)N(C)CS, [CH2]C(=O)N(C)CS + [H], 414
- silyl: CC(=O)N(C)C[SiH3], [CH2]C(=O)N(C)C[SiH3] + [H], 414
- difluoromethyl: CC(=O)N(C)CC(F)F, [CH2]C(=O)N(C)CC(F)F + [H], 414
- allyl: C=CCCN(C)C(C)=O, [CH2]C(=O)N(C)CCC=C + [H], 414
- ethynyl: C#CCN(C)C(C)=O, C#CCN(C)C([CH2])=O + [H], 414
- 4-nitrophenyl: CC(=O)N(C)Cc1ccc([N+](=O)[O-])cc1, [CH2]C(=O)N(C)Cc1ccc([N+](=O)[O-])cc1 + [H], 414
- acetoxy: CC(=O)OCN(C)C(C)=O, [CH2]C(=O)N(C)COC(C)=O + [H], 415
- methoxycarbonyl: COC(=O)CN(C)C(C)=O, [CH2]C(=O)N(C)CC(=O)OC + [H], 415
- aminomethyl: CC(=O)N(C)CCN, [CH2]C(=O)N(C)CCN + [H], 416

- benzyl: O=C(OCCc1ccccc1)C(O)S, [O]C(S)C(=O)OCCc1ccccc1 + [H], 442
- acetamido: CC(=O)NCOC(=O)C(O)S, CC(=O)NCOC(=O)C([O])S + [H], 444
- phenyl: O=C(OCc1ccccc1)C(O)S, [O]C(S)C(=O)OCc1ccccc1 + [H], 444
- cyano: N#CCOC(=O)C(O)S, N#CCOC(=O)C([O])S + [H], 445
- bromo: O=C(OCBr)C(O)S, [O]C(S)C(=O)OCBr + [H], 445
- nitro: O=C(OC[N+](=O)[O-])C(O)S, [O]C(S)C(=O)OC[N+](=O)[O-] + [H], 446
- mercapto: O=C(OCS)C(O)S, [O]C(S)C(=O)OCS + [H], 446
- fluoro: O=C(OCF)C(O)S, [O]C(S)C(=O)OCF + [H], 447
- ethynyl: C#CCOC(=O)C(O)S, C#CCOC(=O)C([O])S + [H], 447
- formyl: O=CCOC(=O)C(O)S, [O]C(S)C(=O)OCC=O + [H], 447
- carboxy: O=C(O)COC(=O)C(O)S, [O]C(S)C(=O)OCC(=O)O + [H], 447
- acetyl: CC(=O)COC(=O)C(O)S, CC(=O)COC(=O)C([O])S + [H], 447
- hydroxy: O=C(OCO)C(O)S, [O]C(S)C(=O)OCO + [H], 447
- methoxycarbonyl: COC(=O)COC(=O)C(O)S, COC(=O)COC(=O)C([O])S + [H], 447
- aminomethyl: NCCOC(=O)C(O)S, NCCOC(=O)C([O])S + [H], 447
- H: COC(=O)C(O)S, COC(=O)C([O])S + [H], 447
- methyl: CCOC(=O)C(O)S, CCOC(=O)C([O])S + [H], 448
- amino: NCOC(=O)C(O)S, NCOC(=O)C([O])S + [H], 448
- isopropyl: CC(C)COC(=O)C(O)S, CC(C)COC(=O)C([O])S + [H], 449
- ethyl: CCCOC(=O)C(O)S, CCCOC(=O)C([O])S + [H], 449

## Proton affinity

substituent: molecule, product, proton affinity (kJ/mol)
- nitro: C=CCC(N)C[N+](=O)[O-], C=CCC([NH3+])C[N+](=O)[O-], 914
- trifluoromethyl: C=CCC(N)CC(F)(F)F, C=CCC([NH3+])CC(F)(F)F, 914
- fluoro: C=CCC(N)CF, C=CCC([NH3+])CF, 919
- bromo: C=CCC(N)CBr, C=CCC([NH3+])CBr, 923
- mercapto: C=CCC(N)CS, C=CCC([NH3+])CS, 930
- H: C=CCC(C)N, C=CCC(C)[NH3+], 937
- ethynyl: C#CCC(N)CC=C, C#CCC([NH3+])CC=C, 938
- methyl: C=CCC(N)CC, C=CCC([NH3+])CC, 941
- hydroxy: C=CCC(N)CO, C=CCC([NH3+])CO, 946
- isopropyl: C=CCC(N)CC(C)C, C=CCC([NH3+])CC(C)C, 949
- carboxy: C=CCC(N)CC(=O)O, C=CCC([NH3+])CC(=O)O, 949
- methylthio: C=CCC(N)CSC, C=CCC([NH3+])CSC, 949
- methoxy: C=CCC(N)COC, C=CCC([NH3+])COC, 954
- cyclopropyl: C=CCC(N)CC1CC1, C=CCC([NH3+])CC1CC1, 955
- acetoxy: C=CCC(N)COC(C)=O, C=CCC([NH3+])COC(C)=O, 962
- acetyl: C=CCC(N)CC(C)=O, C=CCC([NH3+])CC(C)=O, 962
- methoxycarbonyl: C=CCC(N)CC(=O)OC, C=CCC([NH3+])CC(=O)OC, 964
- benzyl: C=CCC(N)CCc1ccccc1, C=CCC([NH3+])CCc1ccccc1, 968
- carbamoyl: C=CCC(N)CC(N)=O, C=CCC([NH3+])CC(N)=O, 975
- acetamido: C=CCC(N)CNC(C)=O, C=CCC([NH3+])CNC(C)=O, 987